## Conformers (computed, gas phase, atoms numbered as in the SMILES, hydrogens last, ±0.4 kJ/mol)

### NC[C@@H]1C[C@H](C=O)CCC1=O

conformer: shape | energy above the lowest (kJ/mol)
- 1: H12-N1-C2-C3 77°; N1-C2-C3-C4 60°; C4-C5-C6-O7 -125° | 0.00
- 2: H12-N1-C2-C3 78°; N1-C2-C3-C4 61°; C4-C5-C6-O7 121° | 1.34
- 3: H12-N1-C2-C3 168°; N1-C2-C3-C4 -172°; C4-C5-C6-O7 119° | 2.05
- 4: H12-N1-C2-C3 169°; N1-C2-C3-C4 -61°; C4-C5-C6-O7 -124° | 5.34
- 5: H12-N1-C2-C3 59°; N1-C2-C3-C4 61°; C4-C5-C6-O7 0° | 5.34

### NC[C@@H]1C[C@@H](CO)CCC1=O

- 1: H12-N1-C2-C3 -57°; N1-C2-C3-C4 -173°; C4-C5-C6-O7 -62°; C5-C6-O7-H22 -180° | 0.00
- 2: H12-N1-C2-C3 55°; N1-C2-C3-C4 168°; C4-C5-C6-O7 -177°; C5-C6-O7-H22 68° | 2.40
- 3: H12-N1-C2-C3 -166°; N1-C2-C3-C4 63°; C4-C5-C6-O7 58°; C5-C6-O7-H22 -180° | 2.72
- 4: H12-N1-C2-C3 175°; N1-C2-C3-C4 -59°; C4-C5-C6-O7 -55°; C5-C6-O7-H22 -61° | 3.58
- 5: H12-N1-C2-C3 -58°; N1-C2-C3-C4 -63°; C4-C5-C6-O7 -57°; C5-C6-O7-H22 -178° | 4.37

### NC[C@@H]1C[C@@H](Cc2ccccc2)CCC1=O

- 1: H17-N1-C2-C3 -167°; N1-C2-C3-C4 61°; C4-C5-C6-C7 -59°; C5-C6-C7-C8 -70° | 0.00
- 2: H17-N1-C2-C3 58°; N1-C2-C3-C4 -173°; C4-C5-C6-C7 -174°; C5-C6-C7-C8 -105° | 2.16
- 3: H17-N1-C2-C3 171°; N1-C2-C3-C4 -62°; C4-C5-C6-C7 -174°; C5-C6-C7-C8 -105° | 6.00
- 4: H17-N1-C2-C3 76°; N1-C2-C3-C4 -58°; C4-C5-C6-C7 -63°; C5-C6-C7-C8 -71° | 7.09
- 5: H17-N1-C2-C3 -170°; N1-C2-C3-C4 -167°; C4-C5-C6-C7 -61°; C5-C6-C7-C8 -72° | 7.76

### NC[C@@H]1C[C@@H](Cl)CCC1=O

- 1: H11-N1-C2-C3 -166°; N1-C2-C3-C4 60° | 0.00
- 2: H11-N1-C2-C3 170°; N1-C2-C3-C4 -171° | 2.43
- 3: H11-N1-C2-C3 59°; N1-C2-C3-C4 -172° | 4.71
- 4: H11-N1-C2-C3 -61°; N1-C2-C3-C4 62° | 6.99
- 5: H11-N1-C2-C3 173°; N1-C2-C3-C4 -59° | 7.32